Computed proton affinities (isolated molecules, 298.15 K, machine-learned potential, ±0.5 kcal/mol)

**CC(C)c1ccnc(C(N)=O)c1**

{"ion_formed": "CC(C)c1cc[nH+]c(C(N)=O)c1", "atom": "N", "proton_affinity_kcal_per_mol": 224.9}
{"ion_formed": "CC(C)c1ccnc(C(N)=[OH+])c1", "atom": "O", "proton_affinity_kcal_per_mol": 217.2}

**CC(C)c1ccnc(C2CC2)c1**

{"ion_formed": "CC(C)c1cc[nH+]c(C2CC2)c1", "atom": "N", "proton_affinity_kcal_per_mol": 232.2}

**CC(C)c1ccnc(C=O)c1**

{"ion_formed": "CC(C)c1cc[nH+]c(C=O)c1", "atom": "N", "proton_affinity_kcal_per_mol": 223.4}
{"ion_formed": "CC(C)c1ccnc(C=[OH+])c1", "atom": "O", "proton_affinity_kcal_per_mol": 204.6}